Relaxed molecules, calculated positions (Å). Atoms in the order of the SMILES, hydrogens last

**CC(=O)[C@H]1O[C@H]1c1ccncc1**

Positions:
C1 1.401 -1.310 -1.426
C2 -0.031 -1.253 -1.862
O3 -0.377 -0.924 -2.976
C4 -1.106 -1.640 -0.886
O5 -0.730 -2.112 0.409
C6 -1.381 -0.850 0.328
C7 -0.596 0.352 0.716
C8 0.449 0.265 1.628
C9 1.130 1.426 1.972
N10 0.843 2.632 1.476
C11 -0.165 2.700 0.602
C12 -0.912 1.602 0.196
H13 2.041 -1.112 -2.279
H14 1.619 -2.286 -0.993
H15 1.581 -0.571 -0.645
H16 -1.939 -2.158 -1.347
H17 -2.409 -0.860 0.678
H18 0.731 -0.691 2.048
H19 1.948 1.387 2.680
H20 -0.380 3.683 0.202
H21 -1.711 1.722 -0.523

**N#Cc1ccc(C[C@H](Br)c2ccc(Cl)cc2)cc1**

Positions:
N1 0.233 -3.531 4.375
C2 -0.144 -2.881 3.493
C3 -0.609 -2.074 2.403
C4 -1.575 -1.092 2.628
C5 -2.018 -0.314 1.568
C6 -1.511 -0.499 0.281
C7 -1.957 0.402 -0.838
C8 -1.117 1.683 -0.851
Br9 -1.874 2.913 -2.177
C10 0.336 1.431 -1.122
C11 1.266 1.611 -0.103
C12 2.607 1.294 -0.295
C13 3.011 0.794 -1.523
Cl14 4.675 0.393 -1.774
C15 2.102 0.615 -2.559
C16 0.769 0.934 -2.352
C17 -0.548 -1.487 0.071
C18 -0.097 -2.274 1.120
H19 -1.971 -0.947 3.622
H20 -2.771 0.444 1.742
H21 -1.853 -0.099 -1.801
H22 -3.005 0.671 -0.714
H23 -1.230 2.207 0.094
H24 0.943 1.994 0.857
H25 3.329 1.433 0.497
H26 2.441 0.234 -3.512
H27 0.060 0.811 -3.160
H28 -0.141 -1.633 -0.921
H29 0.649 -3.037 0.954

**CS(=O)(=O)C[C@H](O)CO[N+](=O)[O-]**

Positions:
C1 -0.191 -2.525 -0.419
S2 -0.157 -1.339 -1.726
O3 -1.522 -1.042 -2.081
O4 0.755 -1.803 -2.726
C5 0.521 0.122 -0.978
C6 -0.488 0.847 -0.094
O7 -1.496 1.471 -0.848
C8 0.180 1.977 0.670
O9 1.256 1.506 1.494
N10 0.834 0.940 2.717
O11 1.746 0.497 3.352
O12 -0.343 0.966 2.970
H13 -0.640 -3.416 -0.852
H14 0.826 -2.731 -0.098
H15 -0.805 -2.158 0.398
H16 0.811 0.753 -1.819
H17 1.416 -0.175 -0.430
H18 -0.920 0.147 0.630
H19 -1.902 0.789 -1.398
H20 0.671 2.660 -0.020
H21 -0.553 2.517 1.261

**CCC(=N)CC(C)(C)C**

Positions:
C1 0.315 0.948 -3.248
C2 0.890 0.652 -1.875
C3 0.029 1.075 -0.706
N4 -1.062 1.731 -0.794
C5 0.542 0.693 0.660
C6 -0.141 -0.537 1.296
C7 0.641 -0.900 2.556
C8 -1.582 -0.211 1.677
C9 -0.126 -1.728 0.340
H10 0.992 0.603 -4.026
H11 0.163 2.017 -3.394
H12 -0.642 0.448 -3.392
H13 1.098 -0.415 -1.771
H14 1.858 1.148 -1.755
H15 -1.295 1.911 -1.769
H16 0.402 1.543 1.329
H17 1.615 0.494 0.593
H18 0.665 -0.061 3.254
H19 1.670 -1.171 2.315
H20 0.178 -1.748 3.064
H21 -2.165 0.086 0.808
H22 -1.614 0.611 2.393
H23 -2.052 -1.082 2.138
H24 0.891 -1.986 0.042
H25 -0.709 -1.522 -0.559
H26 -0.564 -2.602 0.825